# Tautomeric equilibria (computed, isolated molecules, 298.15 K, machine-learned potential, ±0.02 eV)

{"tautomer_a": "CC(=O)NC1CCN(C2CC2)CC1", "tautomer_b": "CC(O)=NC1CCN(C2CC2)CC1", "delta_h_a_to_b_ev": 0.634, "delta_g_a_to_b_ev": 0.668}
{"tautomer_a": "CC(=O)NC1CCN(C2CC2)CC1", "tautomer_b": "C=C(O)NC1CCN(C2CC2)CC1", "delta_h_a_to_b_ev": 1.153, "delta_g_a_to_b_ev": 1.199}
{"tautomer_a": "CC(=O)NC1CCN(C=O)CC1", "tautomer_b": "CC(O)=NC1CCN(C=O)CC1", "delta_h_a_to_b_ev": 0.559, "delta_g_a_to_b_ev": 0.578}
{"tautomer_a": "CC(=O)NC1CCN(C=O)CC1", "tautomer_b": "C=C(O)NC1CCN(C=O)CC1", "delta_h_a_to_b_ev": 1.092, "delta_g_a_to_b_ev": 1.135}
{"tautomer_a": "CC(=O)NC1CCN(CO)CC1", "tautomer_b": "CC(O)=NC1CCN(CO)CC1", "delta_h_a_to_b_ev": 0.531, "delta_g_a_to_b_ev": 0.535}
{"tautomer_a": "CC(=O)NC1CCN(CO)CC1", "tautomer_b": "C=C(O)NC1CCN(CO)CC1", "delta_h_a_to_b_ev": 1.091, "delta_g_a_to_b_ev": 1.123}
{"tautomer_a": "CC(=O)NC1CCN(Cc2ccccc2)CC1", "tautomer_b": "CC(O)=NC1CCN(Cc2ccccc2)CC1", "delta_h_a_to_b_ev": 0.635, "delta_g_a_to_b_ev": 0.672}
{"tautomer_a": "CC(=O)NC1CCN(Cc2ccccc2)CC1", "tautomer_b": "C=C(O)NC1CCN(Cc2ccccc2)CC1", "delta_h_a_to_b_ev": 1.076, "delta_g_a_to_b_ev": 1.119}
{"tautomer_a": "CC(=O)NC1CCN(Cl)CC1", "tautomer_b": "CC(O)=NC1CCN(Cl)CC1", "delta_h_a_to_b_ev": 0.550, "delta_g_a_to_b_ev": 0.569}
{"tautomer_a": "CC(=O)NC1CCN(Cl)CC1", "tautomer_b": "C=C(O)NC1CCN(Cl)CC1", "delta_h_a_to_b_ev": 1.072, "delta_g_a_to_b_ev": 1.115}
{"tautomer_a": "CC(=O)NC1CCN(N(C)C)CC1", "tautomer_b": "CC(O)=NC1CCN(N(C)C)CC1", "delta_h_a_to_b_ev": 0.451, "delta_g_a_to_b_ev": 0.445}
{"tautomer_a": "CC(=O)NC1CCN(N(C)C)CC1", "tautomer_b": "C=C(O)NC1CCN(N(C)C)CC1", "delta_h_a_to_b_ev": 1.009, "delta_g_a_to_b_ev": 1.026}
{"tautomer_a": "CC(=O)NC1CCN(O)CC1", "tautomer_b": "CC(O)=NC1CCN(O)CC1", "delta_h_a_to_b_ev": 0.615, "delta_g_a_to_b_ev": 0.646}
{"tautomer_a": "CC(=O)NC1CCN(O)CC1", "tautomer_b": "C=C(O)NC1CCN(O)CC1", "delta_h_a_to_b_ev": 1.102, "delta_g_a_to_b_ev": 1.151}
{"tautomer_a": "CC(=O)NC1CCN(OC(C)=O)CC1", "tautomer_b": "C=C(O)ON1CCC(NC(C)=O)CC1", "delta_h_a_to_b_ev": 1.050, "delta_g_a_to_b_ev": 1.107}
{"tautomer_a": "CC(=O)NC1CCN(OC(C)=O)CC1", "tautomer_b": "C=C(O)NC1CCN(OC(C)=O)CC1", "delta_h_a_to_b_ev": 1.014, "delta_g_a_to_b_ev": 1.048}
{"tautomer_a": "CC(=O)NC1CCN(OC(C)=O)CC1", "tautomer_b": "C=C(O)ON1CCC(N=C(C)O)CC1", "delta_h_a_to_b_ev": 1.544, "delta_g_a_to_b_ev": 1.616}
{"tautomer_a": "CC(=O)NC1CCN(OC(C)=O)CC1", "tautomer_b": "CC(=O)ON1CCC(N=C(C)O)CC1", "delta_h_a_to_b_ev": 0.500, "delta_g_a_to_b_ev": 0.513}